# Conformers, computed (isolated molecules, atoms numbered as in the SMILES, hydrogens last, ±0.1 kcal/mol)

## C[P@@](CN)[C@@H]1SCOC[C@H]1C(F)(F)F

conformer,shape,relative energy (kcal/mol)
1,C1-P2-C3-N4 175°; P2-C3-N4-H20 177°; C1-P2-C5-S6 -51°; C9-C10-C11-F12 -45°; P2 on C5 equatorial; C11 on C10 equatorial,0.00
2,C1-P2-C3-N4 56°; P2-C3-N4-H20 -51°; C1-P2-C5-S6 -164°; C9-C10-C11-F12 -58°; P2 on C5 axial; C11 on C10 axial,0.04
3,C1-P2-C3-N4 -166°; P2-C3-N4-H20 57°; C1-P2-C5-S6 -164°; C9-C10-C11-F12 64°; P2 on C5 axial; C11 on C10 axial,0.22
4,C1-P2-C3-N4 -176°; P2-C3-N4-H20 177°; C1-P2-C5-S6 -63°; C9-C10-C11-F12 66°; P2 on C5 axial; C11 on C10 axial,0.36
5,C1-P2-C3-N4 -78°; P2-C3-N4-H20 -58°; C1-P2-C5-S6 -174°; C9-C10-C11-F12 -59°; P2 on C5 axial; C11 on C10 axial,0.53

## C[P@@](CN)[C@H]1SCOC[C@H]1C(F)(F)F

conformer,shape,relative energy (kcal/mol)
1,C1-P2-C3-N4 53°; P2-C3-N4-H20 -81°; C1-P2-C5-S6 47°; C9-C10-C11-F12 54°; P2 on C5 axial; C11 on C10 equatorial,0.00
2,C1-P2-C3-N4 176°; P2-C3-N4-H20 68°; C1-P2-C5-S6 -33°; C9-C10-C11-F12 -55°; P2 on C5 equatorial; C11 on C10 axial,0.62
3,C1-P2-C3-N4 -75°; P2-C3-N4-H20 59°; C1-P2-C5-S6 46°; C9-C10-C11-F12 55°; P2 on C5 axial; C11 on C10 equatorial,1.39
4,C1-P2-C3-N4 -75°; P2-C3-N4-H20 -66°; C1-P2-C5-S6 -37°; C9-C10-C11-F12 69°; P2 on C5 equatorial; C11 on C10 axial,2.35
5,C1-P2-C3-N4 174°; P2-C3-N4-H20 169°; C1-P2-C5-S6 67°; C9-C10-C11-F12 -57°; P2 on C5 equatorial; C11 on C10 axial,2.85